Geometry and vibrations, computed (isolated molecules, Å, at the energy minimum)

O=CC[C@@H](CCl)CCCO, C7H13ClO2:

23
O=CC[C@@H](CCl)CCCO C7H13ClO2
H -1.474 0.756 -1.422
H 1.148 1.967 -2.373
C -0.279 -0.503 0.725
H 1.006 -2.237 0.575
H -0.465 2.374 -2.983
H 0.555 -0.742 -1.231
H 1.342 0.499 -0.270
H -1.219 -0.988 0.444
H 0.650 -3.151 2.876
O 0.183 0.450 -3.412
C -0.018 -2.415 2.394
H 0.584 0.719 -4.239
H 1.515 -1.094 1.788
C -0.468 1.137 -1.230
O -1.182 -2.353 2.714
C 0.140 1.577 -2.544
H -1.109 0.108 2.626
C 0.369 0.075 -0.532
Cl 0.725 1.535 2.289
H -1.387 1.264 1.317
C 0.628 -1.556 1.345
C -0.679 0.558 1.739
H -0.566 2.021 -0.597

Frequencies (harmonic, cm-1): 42, 53, 58, 113, 132, 148, 201, 209, 220, 258, 297, 348, 414, 494, 519, 699, 705, 731, 774, 864, 898, 920, 938, 976, 1012, 1079, 1085, 1103, 1108, 1171, 1176, 1211, 1240, 1251, 1290, 1293, 1320, 1342, 1351, 1384, 1403, 1420, 1424, 1451, 1456, 1482, 1500, 1505, 1528, 1777, 2928, 3004, 3023, 3026, 3028, 3038, 3051, 3062, 3075, 3097, 3111, 3175, 3864
Zero-point energy: 513.5 kJ/mol
Entropy at 298.15 K (vibrations below 60 cm^-1 counted as 60): 459.1 J/(mol K)
Rotational constants (GHz): 1.449, 0.581, 0.459

O=CC[C@@H](CCl)COc1ccccc1, C11H13ClO2:

27
O=CC[C@@H](CCl)COc1ccccc1 C11H13ClO2
H 1.580 1.841 -2.196
H -2.596 -1.726 -1.880
H -0.892 -2.901 1.335
C -2.209 -3.819 -0.011
H 3.025 3.756 -1.572
C -1.642 -2.572 0.607
H 0.534 -1.035 0.968
H -2.434 -2.097 1.192
C -1.036 -1.598 -0.390
Cl -3.320 -0.060 -0.392
H 0.929 0.993 1.951
H -0.874 0.049 0.993
H 3.421 4.283 0.821
H -1.603 -0.252 -1.973
H -0.359 -2.148 -1.049
C 2.568 3.154 -0.800
O -2.138 -4.095 -1.184
C 1.166 1.302 -0.171
C -2.073 -0.969 -1.308
C 2.791 3.451 0.543
C -0.225 -0.550 0.348
O 0.395 0.273 -0.622
C 1.761 2.087 -1.159
C 1.381 1.588 1.173
C 2.196 2.666 1.518
H -2.708 -4.508 0.694
H 2.361 2.885 2.564

Frequencies (harmonic, cm-1): 26, 36, 48, 73, 92, 136, 175, 203, 231, 240, 258, 285, 408, 419, 479, 514, 525, 592, 622, 702, 705, 712, 742, 764, 827, 831, 876, 898, 915, 944, 977, 997, 1004, 1014, 1045, 1079, 1087, 1101, 1113, 1170, 1172, 1195, 1210, 1243, 1269, 1281, 1292, 1326, 1332, 1360, 1387, 1401, 1422, 1434, 1455, 1492, 1493, 1516, 1537, 1638, 1654, 1780, 2936, 3009, 3023, 3046, 3061, 3070, 3118, 3185, 3185, 3192, 3205, 3212, 3221
Zero-point energy: 575.5 kJ/mol
Entropy at 298.15 K (vibrations below 60 cm^-1 counted as 60): 494.0 J/(mol K)
Rotational constants (GHz): 1.300, 0.257, 0.244

O=CC[C@@H](CCl)Cc1ccncc1, C10H12ClNO:

25
O=CC[C@@H](CCl)Cc1ccncc1 C10H12ClNO
H -0.840 -2.479 0.837
H 1.631 -0.263 -0.657
H 1.058 0.705 3.997
O 2.070 2.052 -1.675
C -0.283 0.616 -1.045
C 0.904 0.197 1.917
H -0.099 1.513 -0.445
Cl -2.279 -1.098 -1.866
C 0.586 -0.513 -0.476
C -0.596 -1.843 2.876
H 0.362 -1.438 -1.011
C 1.418 1.651 -2.609
H -1.190 -2.650 3.285
C 0.370 -0.704 0.997
H 1.766 1.819 -3.643
H -2.362 1.164 -1.269
N -0.091 -0.982 3.762
H 0.151 0.022 -3.091
H 1.516 1.025 1.583
C -1.767 0.330 -0.909
H -0.645 1.563 -2.969
C 0.649 0.017 3.269
H -2.035 0.115 0.122
C -0.398 -1.748 1.502
C 0.105 0.929 -2.482

Frequencies (harmonic, cm-1): 28, 41, 78, 82, 98, 156, 170, 203, 254, 304, 355, 377, 386, 509, 526, 596, 678, 702, 706, 721, 760, 816, 842, 868, 894, 906, 942, 981, 984, 1006, 1008, 1026, 1092, 1099, 1108, 1135, 1172, 1230, 1238, 1240, 1249, 1270, 1305, 1329, 1342, 1368, 1387, 1405, 1421, 1447, 1455, 1491, 1495, 1532, 1610, 1649, 1777, 2937, 3021, 3033, 3056, 3067, 3090, 3109, 3152, 3169, 3170, 3186, 3189
Zero-point energy: 532.5 kJ/mol
Entropy at 298.15 K (vibrations below 60 cm^-1 counted as 60): 471.5 J/(mol K)
Rotational constants (GHz): 0.911, 0.478, 0.336

O=CC[C@@H](CCl)c1ccc(Cl)cc1, C10H10Cl2O:

23
O=CC[C@@H](CCl)c1ccc(Cl)cc1 C10H10Cl2O
O -3.672 -1.125 -0.263
C -0.975 -0.267 -0.357
H -1.373 -0.694 1.729
C -1.427 0.692 -1.458
C 2.410 0.859 1.016
H -2.461 0.506 -1.727
C 0.508 -0.157 -0.092
H 2.817 1.572 1.718
Cl -1.324 2.410 -0.965
H -1.874 0.905 1.245
C 3.262 0.031 0.300
C 1.390 -0.974 -0.799
C 1.038 0.759 0.816
C 2.764 -0.889 -0.612
H 3.441 -1.529 -1.157
Cl 4.971 0.142 0.552
H -1.166 -1.261 -0.771
C -1.819 -0.132 0.904
H 0.382 1.414 1.372
H -3.867 -0.525 1.640
H -0.793 0.589 -2.334
H 0.998 -1.696 -1.505
C -3.229 -0.630 0.746

Frequencies (harmonic, cm-1): 31, 49, 60, 90, 140, 148, 201, 209, 248, 255, 328, 395, 412, 415, 516, 563, 606, 646, 710, 723, 733, 761, 829, 840, 844, 898, 956, 963, 979, 981, 1035, 1061, 1110, 1122, 1135, 1194, 1202, 1215, 1238, 1290, 1310, 1319, 1339, 1357, 1404, 1420, 1443, 1454, 1491, 1533, 1620, 1647, 1778, 2938, 3033, 3039, 3073, 3100, 3169, 3173, 3197, 3212, 3214
Zero-point energy: 462.9 kJ/mol
Entropy at 298.15 K (vibrations below 60 cm^-1 counted as 60): 475.5 J/(mol K)
Rotational constants (GHz): 1.275, 0.281, 0.258

O=CC[C@@H](CCl)c1ccc([N+](=O)[O-])cc1, C10H10ClNO3:

25
O=CC[C@@H](CCl)c1ccc([N+](=O)[O-])cc1 C10H10ClNO3
O -3.133 0.403 -3.931
Cl 1.077 2.218 1.909
H 1.989 -1.527 0.478
H 0.451 0.470 3.342
H 1.536 0.852 -0.805
H 2.491 0.016 1.122
H 0.493 1.357 -2.996
C 0.513 0.560 -0.989
C 1.824 -0.831 1.306
C -1.544 -0.447 -0.259
O 1.599 -1.750 3.514
H 3.358 -1.822 2.554
C -1.375 0.481 -2.444
C -0.219 -0.092 0.005
C -0.059 0.852 -2.220
H -3.153 -0.442 -1.701
H -2.119 -0.957 0.502
N -1.985 0.778 -3.746
C 2.298 -1.518 2.557
C -2.134 -0.166 -1.483
C 0.365 -0.398 1.364
H -0.205 -1.228 1.790
H -0.903 1.052 2.350
C 0.142 0.755 2.342
O -1.307 1.382 -4.564

Frequencies (harmonic, cm-1): 27, 45, 52, 64, 87, 134, 144, 196, 208, 229, 249, 304, 375, 400, 418, 500, 534, 556, 603, 644, 704, 712, 717, 745, 780, 824, 850, 870, 871, 900, 959, 976, 987, 996, 1035, 1062, 1111, 1134, 1135, 1194, 1204, 1216, 1240, 1295, 1310, 1336, 1348, 1357, 1387, 1406, 1420, 1449, 1457, 1492, 1537, 1585, 1650, 1655, 1778, 2944, 3033, 3043, 3074, 3100, 3169, 3181, 3206, 3234, 3235
Zero-point energy: 494.5 kJ/mol
Entropy at 298.15 K (vibrations below 60 cm^-1 counted as 60): 503.0 J/(mol K)
Rotational constants (GHz): 1.162, 0.243, 0.227

O=CC[C@@H](CCl)c1ccccc1, C10H11ClO:

23
O=CC[C@@H](CCl)c1ccccc1 C10H11ClO
H -0.835 2.073 -0.548
C -0.187 -0.525 -1.364
H -1.384 2.515 1.052
C 0.568 -1.346 -2.194
C -0.722 0.457 0.908
H -2.641 0.100 -0.057
C 0.107 -0.423 -0.002
H -2.195 -1.100 1.167
C 1.932 -1.980 -0.319
C -0.632 1.926 0.517
H -1.008 0.040 -1.786
H 2.761 -2.538 0.093
H -0.332 0.355 1.922
H 1.423 -1.068 1.557
O 1.561 2.008 1.490
Cl -3.166 0.812 2.114
C 0.703 2.543 0.832
C -2.160 -0.046 0.907
H 2.218 -2.714 -2.317
H 0.858 3.562 0.435
C 1.630 -2.077 -1.672
C 1.174 -1.158 0.509
H 0.327 -1.415 -3.245

Frequencies (harmonic, cm-1): 37, 56, 87, 92, 139, 176, 217, 235, 272, 330, 410, 461, 528, 570, 627, 701, 707, 715, 748, 792, 829, 858, 862, 930, 954, 988, 1007, 1017, 1033, 1050, 1071, 1104, 1118, 1174, 1189, 1202, 1221, 1237, 1284, 1321, 1333, 1349, 1381, 1404, 1420, 1455, 1488, 1491, 1533, 1633, 1653, 1781, 2932, 3027, 3065, 3078, 3090, 3153, 3166, 3182, 3190, 3198, 3209
Zero-point energy: 487.8 kJ/mol
Entropy at 298.15 K (vibrations below 60 cm^-1 counted as 60): 449.8 J/(mol K)
Rotational constants (GHz): 1.178, 0.516, 0.421